**Computed dissociation curves (gas phase, molecules kept rigid in the shapes that they have in contact, zero with the same shapes far apart, ±0.004 eV)**

Cl and C=C, Cl···C

distance (Å): energy (eV)
- 3.32: -0.056
- 3.52: -0.115
- 3.72: -0.129
- 3.92: -0.122
- 4.12: -0.107
- 4.42: -0.082
- 4.72: -0.060
- 5.22: -0.036
- 5.72: -0.022
- 6.72: -0.009
- 7.72: -0.004
- 9.72: -0.001

C=C(C)CC=O and Cl, O···Cl

- 2.70: -0.081
- 2.90: -0.252
- 3.10: -0.290
- 3.30: -0.270
- 3.50: -0.231
- 3.80: -0.171
- 4.10: -0.123
- 4.60: -0.072
- 5.10: -0.044
- 6.10: -0.020
- 7.10: -0.010
- 9.10: -0.004

CC and BrBr, C···Br

- 2.96: -0.015
- 3.16: -0.065
- 3.36: -0.076
- 3.56: -0.071
- 3.76: -0.060
- 4.06: -0.043
- 4.36: -0.031
- 4.86: -0.017
- 5.36: -0.009
- 6.36: -0.003
- 7.36: -0.001
- 9.36: 0.000

NC=O and Fc1ccccc1, O···C

- 2.90: -0.115
- 3.10: -0.173
- 3.30: -0.187
- 3.50: -0.178
- 3.70: -0.160
- 4.00: -0.128
- 4.30: -0.099
- 4.80: -0.062
- 5.30: -0.039
- 6.30: -0.016
- 7.30: -0.008
- 9.30: -0.003

S and O=C=O, S···C

- 3.00: -0.028
- 3.20: -0.066
- 3.40: -0.074
- 3.60: -0.070
- 3.80: -0.060
- 4.10: -0.045
- 4.40: -0.033
- 4.90: -0.019
- 5.40: -0.011
- 6.40: -0.004
- 7.40: -0.002
- 9.40: -0.001

C/C(S)=C/N and C, S···C

- 3.59: -0.035
- 3.79: -0.071
- 3.99: -0.079
- 4.19: -0.075
- 4.39: -0.065
- 4.69: -0.049
- 4.99: -0.035
- 5.49: -0.020
- 5.99: -0.011
- 6.99: -0.004
- 7.99: -0.002
- 9.99: 0.000